# Bonds broken and formed (computed, isolated molecules, 298.15 K, bond dissociation enthalpies in kJ/mol, ±1.9 kJ/mol)

CC(=O)C=CCS + Cl -> SCCl + C=CC(C)=O; broken C-C in CC(=O)C=CCS 398.0, Cl-H in Cl 431.1; formed C-Cl in SCCl 318.0, C-H in C=CC(C)=O 462.5; ΔH 829.1 - 780.5 = 48.6 kJ/mol